# Calculated reaction enthalpies from bond strengths (gas phase, 298.15 K, bond dissociation enthalpies in kcal/mol, machine-learned potential, ±0.5 kcal/mol)

CSCC=CC[N+](=O)[O-] + ClCl -> O=[N+]([O-])CC=CCSCCl + Cl
Broken: C-H in CSCC=CC[N+](=O)[O-] 94.5, Cl-Cl in ClCl 57.8
Formed: C-Cl in O=[N+]([O-])CC=CCSCCl 78.1, H-Cl in Cl 103.0
ΔH = 152.3 - 181.1 = -28.8 kcal/mol

FCC=CCF + O -> OC(F)C=CCF + [H][H]
Broken: C-H in FCC=CCF 84.7, O-H in O 118.6
Formed: C-O in OC(F)C=CCF 88.5, H-H in [H][H] 104.1
ΔH = 203.3 - 192.6 = 10.7 kcal/mol

NC(=O)CC=CCCO + OO -> OCO + NC(=O)CC=CCO
Broken: C-C in NC(=O)CC=CCCO 74.0, O-O in OO 50.1
Formed: C-O in OCO 98.7, C-O in NC(=O)CC=CCO 80.2
ΔH = 124.1 - 178.9 = -54.8 kcal/mol